Computed tautomeric equilibria (isolated molecules, 298.15 K, from a machine-learned potential, ±0.5 kcal/mol)

tautomer A: tautomer B, ΔH (A to B) (kcal/mol), ΔG (A to B) (kcal/mol)
C=CCNC(=O)OCC(=C)O: C=CCNC(=O)OCC(C)=O, -9.3, -10.2
C=CCNC(=O)OC=C(C)O: C=CCNC(=O)OCC(C)=O, -9.9, -9.8
C=CCN=C(O)OC=C(C)O: C=CCNC(=O)OCC(C)=O, -28.5, -29.3
C=CCN=C(O)OCC(C)=O: C=CCNC(=O)OCC(C)=O, -19.8, -19.8
C=C(O)OCC=[N+]=[N-]: CC(=O)OCC=[N+]=[N-], -26.8, -27.1
CC(C)(C)CC(O)CC(=N)O: CC(C)(C)CC(O)CC(N)=O, -14.2, -14.8
CC(C)(C)CC(O)C=C(N)O: CC(C)(C)CC(O)CC(N)=O, -23.2, -23.9
CC(C)(C)C1CC(=C(O)O)CO1: CC(C)(C)C1CC(C(=O)O)CO1, -25.4, -24.1